Bond lengths and angles of C=C(C)/C=C\[C@@H](O)C#CC, calculated (isolated molecules, atoms numbered as in the SMILES, hydrogens last):

bond,length (Å)
C1=C2,1.339
C2-C3,1.502
C2-C4,1.471
C4=C5,1.338
C5-C6,1.500
C6-O7,1.427
C6-C8,1.469
C8#C9,1.207
C9-C10,1.460

angle,value (degrees)
C1-C2-C3,121.9
C1-C2-C4,122.6
C3-C2-C4,115.4
C2-C4-C5,127.2
C4-C5-C6,126.2
C5-C6-O7,106.4
C5-C6-C8,111.4
O7-C6-C8,111.1
C6-C8-C9,179.2
C8-C9-C10,179.3